## Proton affinities (calculated, isolated molecules, 298.15 K, ±0.5 kcal/mol)

### CCC=CC(=O)CCN

ion formed: atom, proton affinity (kcal/mol)
CCC=CC(=O)CC[NH3+]: N, 229.6

### NCC1CCC(=O)C([N+](=O)[O-])C1

[NH3+]CC1CCC(=O)C([N+](=O)[O-])C1: N, 216.3
NCC1CCC(=[OH+])C([N+](=O)[O-])C1: O, 200.1

### COC1CCC(=O)C(C(F)(F)F)C1

COC1CCC(=[OH+])C(C(F)(F)F)C1: O, 196.0
C[OH+]C1CCC(=O)C(C(F)(F)F)C1: O, 189.4

### C[Si](C)(C)c1ncccc1CO

C[Si](C)(C)c1[nH+]cccc1CO: N, 234.6
C[Si](C)(C)c1ncccc1C[OH2+]: O, 193.4

### C=CCc1ccc(C=O)o1

C=CCc1ccc(C=[OH+])o1: O, 208.5

### CSC1CN(S)CCO1

CSC1C[NH+](S)CCO1: N, 212.1
C[SH+]C1CN(S)CCO1: S, 200.5
CSC1CN(S)CC[OH+]1: O, 196.6
CSC1CN([SH2+])CCO1: S, 189.9

### COc1cccc(OCN(C)C)c1

COc1cccc(OC[NH+](C)C)c1: N, 227.3
C[OH+]c1cccc(OCN(C)C)c1: O, 191.1

### CC(=O)CCC(S)CN

CC(=O)CCC(S)C[NH3+]: N, 229.1

### CNC1(C(=O)c2ccsn2)CNCNC1

C[NH2+]C1(C(=O)c2ccsn2)CNCNC1: N, 240.2
CNC1(C(=O)c2ccsn2)CNC[NH2+]C1: N, 232.4

### NC(=O)Cc1ccco1

NC(=[OH+])Cc1ccco1: O, 212.4

### CC(=O)c1cccc(Br)c1Cl

CC(=[OH+])c1cccc(Br)c1Cl: O, 204.8

### OB(O)C1C=CCCC1[SiH3]

OB([OH2+])C1C=CCCC1[SiH3]: O, 187.6